# Enthalpies of homolysis, calculated (gas phase, 298.15 K, machine-learned potential, ±2 kJ/mol)

## c1ccc(NCc2cnccn2)nc1

bond: radicals formed; enthalpy of homolysis (kJ/mol)
C-N: [NH]c1ccccn1 + [CH2]c1cnccn1; 280.8
C-H: [CH](Nc1ccccn1)c1cnccn1 + [H]; 315.4
C-C: [CH2]Nc1ccccn1 + [c]1cnccn1; 383.2
N-H: c1ccc([N]Cc2cnccn2)nc1 + [H]; 395.0
C-N: [c]1ccccn1 + [NH]Cc1cnccn1; 429.8
C-H: [c]1nccnc1CNc1ccccn1 + [H]; 447.8
C-H: [c]1cncc(CNc2ccccn2)n1 + [H]; 448.9
C-H: [c]1cccc(NCc2cnccn2)n1 + [H]; 450.0
C-H: [c]1cnc(CNc2ccccn2)cn1 + [H]; 450.2
C-H: [c]1ccnc(NCc2cnccn2)c1 + [H]; 468.7
C-H: [c]1cccnc1NCc1cnccn1 + [H]; 473.1
C-H: [c]1ccc(NCc2cnccn2)nc1 + [H]; 479.4

## CC(=O)CCC(C)O

C-C: C[C]=O + [CH2]CC(C)O; 351.3
C-C: CC(=O)CC[CH]O + [CH3]; 352.9
C-C: [CH3] + CC(O)CC[C]=O; 354.2
C-C: [CH2]C(C)=O + [CH2]C(C)O; 358.1
C-C: [CH2]CC(C)=O + C[CH]O; 365.0
C-H: CC(=O)[CH]CC(C)O + [H]; 381.1
C-H: C[C](O)CCC(C)=O + [H]; 384.0
C-H: [CH2]C(=O)CCC(C)O + [H]; 401.4
C-O: C[CH]CCC(C)=O + [OH]; 404.7
C-H: CC(=O)C[CH]C(C)O + [H]; 412.7
C-H: [CH2]C(O)CCC(C)=O + [H]; 426.3
O-H: CC(=O)CCC(C)[O] + [H]; 440.4

## C=CN1C=CC=CC1

C-H: C=CN1[CH]C=CC=C1 + [H]; 289.3
C-N: [CH]=C + C1=CC[N]C=C1; 332.0
C-H: C=[C]N1C=CC=CC1 + [H]; 453.0
C-H: C=CN1[C]=CC=CC1 + [H]; 466.1
C-H: C=CN1C=C[C]=CC1 + [H]; 468.7
C-H: C=CN1C=CC=[C]C1 + [H]; 471.3
C-H: [CH]=CN1C=CC=CC1 + [H]; 473.6
C-H: C=CN1C=[C]C=CC1 + [H]; 487.1

## CC(=O)c1cnc(N(C)C)cn1

C-N: C[N]c1cnc(C(C)=O)cn1 + [CH3]; 314.0
C-C: [CH3] + CN(C)c1cnc([C]=O)cn1; 365.9
C-H: [CH2]N(C)c1cnc(C(C)=O)cn1 + [H]; 379.6
C-H: [CH2]C(=O)c1cnc(N(C)C)cn1 + [H]; 400.8
C-C: C[C]=O + CN(C)c1cn[c]cn1; 404.8
C-N: CC(=O)c1cn[c]cn1 + C[N]C; 412.8
C-H: CC(=O)c1cnc(N(C)C)[c]n1 + [H]; 434.6
C-H: CC(=O)c1[c]nc(N(C)C)cn1 + [H]; 453.4

## CP(C)C1CCOC1=O

C-P: C[P]C + O=C1[CH]CCO1; 288.0
C-P: [CH3] + C[P]C1CCOC1=O; 310.0
C-H: CP(C)[C]1CCOC1=O + [H]; 372.2
C-H: CP(C)C1C[CH]OC1=O + [H]; 402.9
C-H: CP(C)C1[CH]COC1=O + [H]; 405.4
C-H: [CH2]P(C)C1CCOC1=O + [H]; 411.7

## O=Cc1ccc(Br)cn1

C-Br: O=Cc1cc[c]cn1 + [Br]; 342.3
C-H: O=[C]c1ccc(Br)cn1 + [H]; 391.7
C-C: [CH]=O + Brc1cc[c]nc1; 395.3
C-H: O=Cc1ccc(Br)[c]n1 + [H]; 457.3
C-H: O=Cc1c[c]c(Br)cn1 + [H]; 475.6
C-H: O=Cc1[c]cc(Br)cn1 + [H]; 481.6

## C#CCC(C=C)C(=O)O

C-C: C#C[CH2] + C=C[CH]C(=O)O; 245.4
C-C: C#CC[CH]C=C + O=[C]O; 322.6
C-H: C#CC[C](C=C)C(=O)O + [H]; 337.7
C-H: C#C[CH]C(C=C)C(=O)O + [H]; 376.7
C-C: C#CC[CH]C(=O)O + [CH]=C; 392.0
C-H: C#CCC([C]=C)C(=O)O + [H]; 455.3
C-O: C#CCC([C]=O)C=C + [OH]; 457.8
O-H: C#CCC(C=C)C([O])=O + [H]; 459.6
C-H: [CH]=CC(CC#C)C(=O)O + [H]; 466.7
C-C: [C]#C + [CH2]C(C=C)C(=O)O; 525.0
C-H: [C]#CCC(C=C)C(=O)O + [H]; 560.5

## C#Cc1cccc(C(=O)NCN)c1

C-N: C#Cc1cccc(C(=O)N[CH2])c1 + [NH2]; 346.0
C-N: C#Cc1cccc(C([NH])=O)c1 + [CH2]N; 382.0
C-H: C#Cc1cccc(C(=O)N[CH]N)c1 + [H]; 389.5
C-N: C#Cc1cccc([C]=O)c1 + [NH]CN; 405.8
C-C: C#Cc1c[c]ccc1 + NCN[C]=O; 423.5
N-H: C#Cc1cccc(C(=O)NC[NH])c1 + [H]; 426.4
N-H: C#Cc1cccc(C(=O)[N]CN)c1 + [H]; 447.0
C-H: C#Cc1[c]c(C(=O)NCN)ccc1 + [H]; 468.5
C-H: C#Cc1c[c]cc(C(=O)NCN)c1 + [H]; 473.0
C-H: C#Cc1cc[c]c(C(=O)NCN)c1 + [H]; 474.3
C-H: C#Cc1[c]ccc(C(=O)NCN)c1 + [H]; 477.8
C-H: [C]#Cc1cccc(C(=O)NCN)c1 + [H]; 548.8
C-C: [C]#C + NCNC(=O)c1c[c]ccc1; 584.6